Bond strengths, computed (gas phase, 298.15 K, some bonds left out, ±2 kJ/mol)

**CP(C)c1cc(C#CC(F)F)nnc1C=O**

| bond | radicals formed | bond dissociation enthalpy (kJ/mol) |
| --- | --- | --- |
| C-C | CP(C)c1c[c]nnc1C=O + [C]#CC(F)F | 567 |
| C-C | [C]#Cc1cc(P(C)C)c(C=O)nn1 + F[CH]F | 515 |
| C-H | CP(C)c1[c]c(C#CC(F)F)nnc1C=O + hydrogen atom, [H] | 465 |
| C-F | CP(C)c1cc(C#C[CH]F)nnc1C=O + fluorine atom, [F] | 432 |
| C-H | [CH2]P(C)c1cc(C#CC(F)F)nnc1C=O + hydrogen atom, [H] | 412 |
| C-H | CP(C)c1cc(C#CC(F)F)nnc1[C]=O + hydrogen atom, [H] | 394 |
| C-C | CP(C)c1[c]nnc(C#CC(F)F)c1 + formyl radical, [CH]=O | 390 |
| C-H | CP(C)c1cc(C#C[C](F)F)nnc1C=O + hydrogen atom, [H] | 384 |
| C-P | C[P]C + O=Cc1[c]cc(C#CC(F)F)nn1 | 364 |
| C-P | methyl radical, [CH3] + C[P]c1cc(C#CC(F)F)nnc1C=O | 305 |

**CCN1CCOC(C=O)C1**

| bond | radicals formed | bond dissociation enthalpy (kJ/mol) |
| --- | --- | --- |
| C-H | [CH2]CN1CCOC(C=O)C1 + hydrogen atom, [H] | 423 |
| C-H | CCN1C[CH]OC(C=O)C1 + hydrogen atom, [H] | 408 |
| C-H | CCN1[CH]COC(C=O)C1 + hydrogen atom, [H] | 390 |
| C-H | CCN1[CH]C(C=O)OCC1 + hydrogen atom, [H] | 389 |
| C-H | C[CH]N1CCOC(C=O)C1 + hydrogen atom, [H] | 388 |
| C-H | CCN1CCOC([C]=O)C1 + hydrogen atom, [H] | 379 |
| C-C | methyl radical, [CH3] + [CH2]N1CCOC(C=O)C1 | 345 |
| C-N | ethyl radical, [CH2]C + O=CC1C[N]CCO1 | 339 |
| C-C | CCN1C[CH]OCC1 + formyl radical, [CH]=O | 337 |

**COC(=O)c1coc(C2CC2)n1**

| bond | radicals formed | bond dissociation enthalpy (kJ/mol) |
| --- | --- | --- |
| C-C | COC(=O)c1co[c]n1 + [CH]1CC1 | 518 |
| C-H | COC(=O)c1[c]oc(C2CC2)n1 + hydrogen atom, [H] | 512 |
| C-C | CO[C]=O + [c]1coc(C2CC2)n1 | 469 |
| C-H | COC(=O)c1coc(C2[CH]C2)n1 + hydrogen atom, [H] | 458 |
| C-H | COC(=O)c1coc([C]2CC2)n1 + hydrogen atom, [H] | 423 |
| C-O | methoxy radical, C[O] + O=[C]c1coc(C2CC2)n1 | 419 |
| C-H | [CH2]OC(=O)c1coc(C2CC2)n1 + hydrogen atom, [H] | 415 |
| C-O | methyl radical, [CH3] + [O]C(=O)c1coc(C2CC2)n1 | 369 |

**NS(=O)(=O)C1CCC(CCC2CCCC2)C(S(N)(=O)=O)C1**

| bond | radicals formed | bond dissociation enthalpy (kJ/mol) |
| --- | --- | --- |
| N-H | [NH]S(=O)(=O)C1CC(S(N)(=O)=O)CCC1CCC1CCCC1 + hydrogen atom, [H] | 446 |
| N-H | [NH]S(=O)(=O)C1CCC(CCC2CCCC2)C(S(N)(=O)=O)C1 + hydrogen atom, [H] | 446 |
| C-H | NS(=O)(=O)C1[CH]C(S(N)(=O)=O)C(CCC2CCCC2)CC1 + hydrogen atom, [H] | 419 |
| C-H | NS(=O)(=O)C1[CH]CC(CCC2CCCC2)C(S(N)(=O)=O)C1 + hydrogen atom, [H] | 418 |
| C-H | NS(=O)(=O)C1C[CH]C(CCC2CCCC2)C(S(N)(=O)=O)C1 + hydrogen atom, [H] | 415 |
| C-H | NS(=O)(=O)[C]1CCC(CCC2CCCC2)C(S(N)(=O)=O)C1 + hydrogen atom, [H] | 413 |
| C-H | NS(=O)(=O)C1CCC([CH]CC2CCCC2)C(S(N)(=O)=O)C1 + hydrogen atom, [H] | 412 |
| C-H | NS(=O)(=O)C1CCC(C[CH]C2CCCC2)C(S(N)(=O)=O)C1 + hydrogen atom, [H] | 412 |
| C-H | NS(=O)(=O)C1CCC(CCC2[CH]CCC2)C(S(N)(=O)=O)C1 + hydrogen atom, [H] | 405 |
| C-H | NS(=O)(=O)C1CCC(CCC2C[CH]CC2)C(S(N)(=O)=O)C1 + hydrogen atom, [H] | 404 |
| C-H | NS(=O)(=O)[C]1CC(S(N)(=O)=O)CCC1CCC1CCCC1 + hydrogen atom, [H] | 403 |
| C-H | NS(=O)(=O)C1CC[C](CCC2CCCC2)C(S(N)(=O)=O)C1 + hydrogen atom, [H] | 397 |
| C-H | NS(=O)(=O)C1CCC(CC[C]2CCCC2)C(S(N)(=O)=O)C1 + hydrogen atom, [H] | 395 |
| C-C | [CH2]C1CCC(S(N)(=O)=O)CC1S(N)(=O)=O + [CH2]C1CCCC1 | 374 |
| C-C | NS(=O)(=O)C1[CH]CCC(S(N)(=O)=O)C1 + [CH2]CC1CCCC1 | 361 |
| C-C | [CH2]CC1CCC(S(N)(=O)=O)CC1S(N)(=O)=O + [CH]1CCCC1 | 360 |
| N-S | amino radical, [NH2] + NS(=O)(=O)C1CC([S](=O)=O)CCC1CCC1CCCC1 | 327 |
| N-S | NS(=O)(=O)C1CCC(CCC2CCCC2)C([S](=O)=O)C1 + amino radical, [NH2] | 319 |
| C-S | N[S](=O)=O + NS(=O)(=O)C1C[CH]CCC1CCC1CCCC1 | 316 |
| C-S | NS(=O)(=O)C1C[CH]C(CCC2CCCC2)CC1 + N[S](=O)=O | 308 |

**NN=Cc1ccc([N+](=O)[O-])cc1**

| bond | radicals formed | bond dissociation enthalpy (kJ/mol) |
| --- | --- | --- |
| C-H | NN=Cc1c[c]c([N+](=O)[O-])cc1 + hydrogen atom, [H] | 483 |
| C-H | NN=Cc1[c]cc([N+](=O)[O-])cc1 + hydrogen atom, [H] | 476 |
| C-C | [CH]=NN + O=[N+]([O-])c1cc[c]cc1 | 461 |
| C-H | NN=[C]c1ccc([N+](=O)[O-])cc1 + hydrogen atom, [H] | 427 |
| N-H | [NH]N=Cc1ccc([N+](=O)[O-])cc1 + hydrogen atom, [H] | 365 |
| C-N | NN=Cc1cc[c]cc1 + O=[N+][O-] | 310 |
| N-N | amino radical, [NH2] + [N]=Cc1ccc([N+](=O)[O-])cc1 | 274 |

**[C-]#[N+]CB(O)O**

| bond | radicals formed | bond dissociation enthalpy (kJ/mol) |
| --- | --- | --- |
| B-O | [C-]#[N+]C[B]O + hydroxyl radical, [OH] | 638 |
| O-H | [C-]#[N+]CB([O])O + hydrogen atom, [H] | 493 |
| C-B | [C-]#[N+][CH2] + O[B]O | 418 |
| C-H | [C-]#[N+][CH]B(O)O + hydrogen atom, [H] | 378 |

**C=Cc1cccc(COC)c1**

| bond | radicals formed | bond dissociation enthalpy (kJ/mol) |
| --- | --- | --- |
| C-C | vinyl radical, [CH]=C + COCc1c[c]ccc1 | 484 |
| C-H | C=Cc1cc[c]c(COC)c1 + hydrogen atom, [H] | 473 |
| C-H | C=Cc1c[c]cc(COC)c1 + hydrogen atom, [H] | 471 |
| C-H | C=Cc1[c]ccc(COC)c1 + hydrogen atom, [H] | 470 |
| C-H | C=Cc1[c]c(COC)ccc1 + hydrogen atom, [H] | 469 |
| C-H | [CH]=Cc1cccc(COC)c1 + hydrogen atom, [H] | 464 |
| C-H | C=[C]c1cccc(COC)c1 + hydrogen atom, [H] | 431 |
| C-C | C=Cc1c[c]ccc1 + [CH2]OC | 414 |
| C-H | [CH2]OCc1cccc(C=C)c1 + hydrogen atom, [H] | 404 |
| C-O | C=Cc1cccc(C[O])c1 + methyl radical, [CH3] | 350 |
| C-H | C=Cc1cccc([CH]OC)c1 + hydrogen atom, [H] | 349 |
| C-O | [CH2]c1cccc(C=C)c1 + methoxy radical, C[O] | 305 |

**COC(N)C(=O)NCCO**

| bond | radicals formed | bond dissociation enthalpy (kJ/mol) |
| --- | --- | --- |
| N-H | COC(N)C(=O)[N]CCO + hydrogen atom, [H] | 463 |
| O-H | COC(N)C(=O)NCC[O] + hydrogen atom, [H] | 445 |
| N-H | COC([NH])C(=O)NCCO + hydrogen atom, [H] | 424 |
| C-N | COC(N)C([NH])=O + [CH2]CO | 424 |
| C-N | COC(N)[C]=O + [NH]CCO | 417 |
| C-H | [CH2]OC(N)C(=O)NCCO + hydrogen atom, [H] | 411 |
| C-O | [CH2]CNC(=O)C(N)OC + hydroxyl radical, [OH] | 405 |
| C-H | COC(N)C(=O)N[CH]CO + hydrogen atom, [H] | 397 |
| C-H | COC(N)C(=O)NC[CH]O + hydrogen atom, [H] | 387 |
| C-H | CO[C](N)C(=O)NCCO + hydrogen atom, [H] | 362 |
| C-C | CO[CH]N + O=[C]NCCO | 355 |
| C-O | methyl radical, [CH3] + NC([O])C(=O)NCCO | 350 |
| C-C | [CH2]NC(=O)C(N)OC + [CH2]O | 343 |
| C-N | CO[CH]C(=O)NCCO + amino radical, [NH2] | 337 |
| C-O | methoxy radical, C[O] + N[CH]C(=O)NCCO | 324 |